## Tautomers (computed, isolated molecules, 298.15 K, from a machine-learned potential, ±3 kJ/mol)

tautomer A,tautomer B,ΔH (A to B) (kJ/mol),ΔG (A to B) (kJ/mol)
CN=C(O)c1cccc(CO)c1,CNC(=O)c1cccc(CO)c1,-57,-59
CN=C(O)c1cccc(Cc2ccccc2)c1,CNC(=O)c1cccc(Cc2ccccc2)c1,-59,-61
CN=C(O)c1cccc(Cl)c1,CNC(=O)c1cccc(Cl)c1,-56,-58
CN=C(O)c1cccc(F)c1,CNC(=O)c1cccc(F)c1,-56,-58
CN=C(O)c1cccc(N)c1,CNC(=O)c1cccc(N)c1,-59,-61
CN=C(O)c1cccc(N=C(C)O)c1,CNC(=O)c1cccc(NC(C)=O)c1,-101,-106
CN=C(O)c1cccc(NC(C)=O)c1,CNC(=O)c1cccc(NC(C)=O)c1,-59,-61
CNC(=O)c1cccc(N=C(C)O)c1,CNC(=O)c1cccc(NC(C)=O)c1,-43,-46
C=C(O)Nc1cccc(C(O)=NC)c1,CNC(=O)c1cccc(NC(C)=O)c1,-161,-166
C=C(O)Oc1cccc(C(O)=NC)c1,CNC(=O)c1cccc(OC(C)=O)c1,-159,-163
CN=C(O)c1cccc(OC(C)=O)c1,CNC(=O)c1cccc(OC(C)=O)c1,-57,-59
C=C(O)Oc1cccc(C(=O)NC)c1,CNC(=O)c1cccc(OC(C)=O)c1,-103,-104
CN=C(O)c1cccc(S(C)(=O)=O)c1,CNC(=O)c1cccc(S(C)(=O)=O)c1,-57,-60
CN=C(O)c1cccc([N+](=O)[O-])c1,CNC(=O)c1cccc([N+](=O)[O-])c1,-55,-58
COC(O)=CN=C(O)c1cccc(C(=O)O)c1,COC(=O)CNC(=O)c1cccc(C(=O)O)c1,-138,-142
COC(O)=CNC(=O)c1cccc(C(=O)O)c1,COC(=O)CNC(=O)c1cccc(C(=O)O)c1,-96,-100
COC(=O)CN=C(O)c1cccc(C(=O)O)c1,COC(=O)CNC(=O)c1cccc(C(=O)O)c1,-52,-57
COC(=O)CN=C(O)c1cccc(C(=O)OC)c1,COC(=O)CNC(=O)c1cccc(C(=O)OC)c1,-52,-57
COC(=O)c1cccc(C(O)=NC=C(O)OC)c1,COC(=O)CNC(=O)c1cccc(C(=O)OC)c1,-139,-139
COC(=O)c1cccc(C(=O)NC=C(O)OC)c1,COC(=O)CNC(=O)c1cccc(C(=O)OC)c1,-95,-101
COC(O)=CN=C(O)c1cccc(C(C)(C)C)c1,COC(=O)CNC(=O)c1cccc(C(C)(C)C)c1,-146,-147
COC(O)=CNC(=O)c1cccc(C(C)(C)C)c1,COC(=O)CNC(=O)c1cccc(C(C)(C)C)c1,-93,-96
COC(=O)CN=C(O)c1cccc(C(C)(C)C)c1,COC(=O)CNC(=O)c1cccc(C(C)(C)C)c1,-54,-58